# Bond lengths and angles, computed (isolated molecules, atoms numbered as in the SMILES, hydrogens last)

## CC(=O)[C@H]1SC[C@@H]2CNC[C@H]2[C@H]1/C=C/Cc1ccsn1

bond,length (Å)
C1-C2,1.500
C2=O3,1.212
C2-C4,1.529
C4-S5,1.819
S5-C6,1.814
C6-C7,1.512
C7-C8,1.525
C8-N9,1.475
N9-C10,1.479
C10-C11,1.523
C11-C12,1.527
C12-C13,1.498
C13=C14,1.333
C14-C15,1.506
C15-C16,1.497
C16:C17,1.421
C17:C18,1.368
C18:S19,1.697
S19:N20,1.644
C12-C4,1.551
N20:C16,1.322
C11-C7,1.526
C1-H21,1.091
C1-H22,1.092
C1-H23,1.086
C4-H24,1.092
C6-H25,1.090
C6-H26,1.092
C7-H27,1.095
C8-H28,1.089
C8-H29,1.094
N9-H30,1.008
C10-H31,1.094
C10-H32,1.090
C11-H33,1.098
C12-H34,1.094
C13-H35,1.085
C14-H36,1.086
C15-H37,1.091
C15-H38,1.092
C17-H39,1.079
C18-H40,1.077

angle,value (degrees)
C1-C2-O3,122.4
C1-C2-C4,119.9
O3-C2-C4,117.7
C2-C4-S5,112.1
C2-C4-C12,108.7
S5-C4-C12,113.5
C4-S5-C6,98.6
S5-C6-C7,110.9
C6-C7-C8,116.7
C6-C7-C11,112.0
C8-C7-C11,100.5
C7-C8-N9,105.4
C8-N9-C10,108.4
N9-C10-C11,104.3

## N#C[C@H]1CC[C@H](C(=O)O)C1

bond,length (Å)
N1#C2,1.157
C2-C3,1.462
C3-C4,1.554
C4-C5,1.529
C5-C6,1.538
C6-C7,1.506
C7=O8,1.205
C7-O9,1.348
C6-C10,1.526
C10-C3,1.552
C3-H11,1.087
C4-H12,1.087
C4-H13,1.089
C5-H14,1.090
C5-H15,1.088
C6-H16,1.088
O9-H17,0.966
C10-H18,1.086
C10-H19,1.089

angle,value (degrees)
N1-C2-C3,178.3
C2-C3-C4,112.1
C2-C3-C10,111.2
C4-C3-C10,106.0
C3-C4-C5,105.0
C4-C5-C6,103.5
C5-C6-C7,109.5
C5-C6-C10,102.8
C7-C6-C10,111.3
C6-C7-O8,125.5
C6-C7-O9,111.9
O8-C7-O9,122.6
C6-C10-C3,105.1